**Calculated reaction enthalpies from bond strengths (gas phase, 298.15 K, bond dissociation enthalpies in kcal/mol, machine-learned potential, ±0.6 kcal/mol)**

COC(=O)c1ccc(C2CC2)c(Cl)c1 + hydrogen sulfide, S → Sc1ccc(C2CC2)c(Cl)c1 + methyl formate, COC=O; broken C-C in COC(=O)c1ccc(C2CC2)c(Cl)c1 108.1, S-H in hydrogen sulfide, S 90.9; formed C-S in Sc1ccc(C2CC2)c(Cl)c1 87.8, C-H in methyl formate, COC=O 99.4; ΔH 199.0 - 187.2 = 11.8 kcal/mol

COC(=O)c1ccc(Cl)cc1CN + chlorine, ClCl → hydrogen chloride, Cl + NCc1cc(Cl)ccc1C(=O)OCCl; broken H-C in COC(=O)c1ccc(Cl)cc1CN 99.4, Cl-Cl in chlorine, ClCl 57.8; formed H-Cl in hydrogen chloride, Cl 103.0, C-Cl in NCc1cc(Cl)ccc1C(=O)OCCl 80.8; ΔH 157.2 - 183.8 = -26.6 kcal/mol